Reaction enthalpies from bond strengths, computed (isolated molecules, 298.15 K, bond dissociation enthalpies in kJ/mol, ±2 kJ/mol):

CSCC(C)SC + hydrogen fluoride, F → CSCC(C)F + methanethiol, CS; broken C-S in CSCC(C)SC 296, F-H in hydrogen fluoride, F 570; formed C-F in CSCC(C)F 474, S-H in methanethiol, CS 360; ΔH 866 - 834 = 32 kJ/mol

CC(=O)CC(=S)OCO + chlorine, ClCl → O=C(CCl)CC(=S)OCO + hydrogen chloride, Cl; broken C-H in CC(=O)CC(=S)OCO 404, Cl-Cl in chlorine, ClCl 242; formed C-Cl in O=C(CCl)CC(=S)OCO 315, H-Cl in hydrogen chloride, Cl 431; ΔH 646 - 746 = -100 kJ/mol